# Electron affinities of radicals, computed (isolated molecules, 298.15 K, machine-learned potential, ±0.03 eV)

radical: anion, electron affinity (eV)
- [CH2]C(=O)Nc1nc2ccc(N(C)C)cc2[nH]1: [CH2-]C(=O)Nc1nc2ccc(N(C)C)cc2[nH]1, 2.457
- CC(=O)[N]c1nc2ccc(N(C)C)cc2[nH]1: CC(=O)[N-]c1nc2ccc(N(C)C)cc2[nH]1, 2.823
- CC(=O)NC1=Nc2ccc(N(C)C)cc2[N]1: CC(=O)Nc1nc2ccc(N(C)C)cc2[n-]1, 2.781
- [CH2]C(=O)Nc1nc2ccc(N)cc2[nH]1: [CH2-]C(=O)Nc1nc2ccc(N)cc2[nH]1, 2.429
- CC(=O)[N]c1nc2ccc(N)cc2[nH]1: CC(=O)[N-]c1nc2ccc(N)cc2[nH]1, 2.832
- CC(=O)Nc1nc2ccc([NH])cc2[nH]1: CC(=O)Nc1nc2ccc([NH-])cc2[nH]1, 1.522
- CC(=O)NC1=Nc2ccc(N)cc2[N]1: CC(=O)Nc1nc2ccc(N)cc2[n-]1, 2.813
- [CH2]C(=O)Nc1nc2ccc(OC(C)=O)cc2[nH]1: [CH2-]C(=O)Nc1nc2ccc(OC(C)=O)cc2[nH]1, 2.625
- CC(=O)[N]c1nc2ccc(OC(C)=O)cc2[nH]1: CC(=O)[N-]c1nc2ccc(OC(C)=O)cc2[nH]1, 3.270
- [CH2]C(=O)Oc1ccc2nc(NC(C)=O)[nH]c2c1: [CH2-]C(=O)Oc1ccc2nc(NC(C)=O)[nH]c2c1, 2.167
- CC(=O)NC1=Nc2ccc(OC(C)=O)cc2[N]1: CC(=O)Nc1nc2ccc(OC(C)=O)cc2[n-]1, 3.382
- [CH2]C(=O)Nc1nc2ccc(S(C)(=O)=O)cc2[nH]1: [CH2-]C(=O)Nc1nc2ccc(S(C)(=O)=O)cc2[nH]1, 2.883
- CC(=O)[N]c1nc2ccc(S(C)(=O)=O)cc2[nH]1: CC(=O)[N-]c1nc2ccc(S(C)(=O)=O)cc2[nH]1, 3.710
- [CH2]S(=O)(=O)c1ccc2nc(NC(C)=O)[nH]c2c1: [CH2-]S(=O)(=O)c1ccc2nc(NC(C)=O)[nH]c2c1, 2.279
- CC(=O)NC1=Nc2ccc(S(C)(=O)=O)cc2[N]1: CC(=O)Nc1nc2ccc(S(C)(=O)=O)cc2[n-]1, 3.834